## Computed conformers of C[Si](C)(CCC(=O)[C@H]1CCC[C@@H]2CCCC[C@@H]2C1)n1cncc1Cl (gas phase, atoms numbered as in the SMILES, hydrogens last, machine-learned potential, ±0.4 kJ/mol)

conformer: shape | relative energy (kJ/mol)
1: C1-Si2-C4-C5 84°; Si2-C4-C5-C6 -71°; C4-C5-C6-O7 -10°; C5-C6-C8-C9 -101°; C1-Si2-N19-C20 0°; C11 on C12 axial; C18 on C17 equatorial | 0.00
2: C1-Si2-C4-C5 -23°; Si2-C4-C5-C6 -59°; C4-C5-C6-O7 17°; C5-C6-C8-C9 64°; C1-Si2-N19-C20 3°; C11 on C12 axial; C18 on C17 equatorial | 5.50
3: C1-Si2-C4-C5 -16°; Si2-C4-C5-C6 -57°; C4-C5-C6-O7 2°; C5-C6-C8-C9 144°; C1-Si2-N19-C20 2°; C11 on C12 axial; C18 on C17 equatorial | 5.57
4: C1-Si2-C4-C5 50°; Si2-C4-C5-C6 -174°; C4-C5-C6-O7 -65°; C5-C6-C8-C9 167°; C1-Si2-N19-C20 -120°; C11 on C12 axial; C18 on C17 equatorial | 9.78
5: C1-Si2-C4-C5 -66°; Si2-C4-C5-C6 -75°; C4-C5-C6-O7 -15°; C5-C6-C8-C9 150°; C1-Si2-N19-C20 -1°; C11 on C12 axial; C18 on C17 equatorial | 12.17